# Computed electron affinities of radicals (isolated molecules, 298.15 K, ±0.03 eV)

| radical | anion | electron affinity (eV) |
| --- | --- | --- |
| CS(=O)(=O)[CH]NC(=O)NCC(F)(F)F | CS(=O)(=O)[CH-]NC(=O)NCC(F)(F)F | 2.549 |
| [CH2]S(=O)(=O)CNC(=O)NCC(F)(F)F | [CH2-]S(=O)(=O)CNC(=O)NCC(F)(F)F | 2.923 |
| CS(=O)(=O)CNC(=O)[N]CC(F)(F)F | CS(=O)(=O)CNC(=O)[N-]CC(F)(F)F | 3.645 |
| CS(=O)(=O)C[N]C(=O)NCC(F)(F)F | CS(=O)(=O)C[N-]C(=O)NCC(F)(F)F | 3.645 |